Dissociation curves, calculated (isolated molecules, molecules kept rigid in the shapes that they have in contact, zero with the same shapes far apart, ±0.1 kcal/mol)

**CC[C@@H](Br)OC and COC (dimethyl ether), C···O**

{"distance_angstrom": 2.90, "interaction_energy_kcal_per_mol": -1.4}
{"distance_angstrom": 3.10, "interaction_energy_kcal_per_mol": -3.5}
{"distance_angstrom": 3.30, "interaction_energy_kcal_per_mol": -4.0}
{"distance_angstrom": 3.50, "interaction_energy_kcal_per_mol": -3.7}
{"distance_angstrom": 3.70, "interaction_energy_kcal_per_mol": -3.2}
{"distance_angstrom": 4.00, "interaction_energy_kcal_per_mol": -2.5}
{"distance_angstrom": 4.30, "interaction_energy_kcal_per_mol": -1.8}
{"distance_angstrom": 4.80, "interaction_energy_kcal_per_mol": -1.1}
{"distance_angstrom": 5.30, "interaction_energy_kcal_per_mol": -0.7}
{"distance_angstrom": 6.30, "interaction_energy_kcal_per_mol": -0.3}
{"distance_angstrom": 7.30, "interaction_energy_kcal_per_mol": -0.2}
{"distance_angstrom": 9.30, "interaction_energy_kcal_per_mol": -0.1}

**O=C=O (carbon dioxide) and CC(C)(C)C (neopentane), C···C**

{"distance_angstrom": 3.09, "interaction_energy_kcal_per_mol": -0.7}
{"distance_angstrom": 3.29, "interaction_energy_kcal_per_mol": -1.6}
{"distance_angstrom": 3.49, "interaction_energy_kcal_per_mol": -1.8}
{"distance_angstrom": 3.69, "interaction_energy_kcal_per_mol": -1.7}
{"distance_angstrom": 3.89, "interaction_energy_kcal_per_mol": -1.5}
{"distance_angstrom": 4.19, "interaction_energy_kcal_per_mol": -1.1}
{"distance_angstrom": 4.49, "interaction_energy_kcal_per_mol": -0.8}
{"distance_angstrom": 4.99, "interaction_energy_kcal_per_mol": -0.5}
{"distance_angstrom": 5.49, "interaction_energy_kcal_per_mol": -0.3}
{"distance_angstrom": 6.49, "interaction_energy_kcal_per_mol": -0.1}
{"distance_angstrom": 7.49, "interaction_energy_kcal_per_mol": -0.1}
{"distance_angstrom": 9.49, "interaction_energy_kcal_per_mol": 0.0}

**Nc1ccc[nH]1 and CC=O (acetaldehyde), H···O**

{"distance_angstrom": 1.57, "interaction_energy_kcal_per_mol": -2.8}
{"distance_angstrom": 1.77, "interaction_energy_kcal_per_mol": -6.7}
{"distance_angstrom": 1.97, "interaction_energy_kcal_per_mol": -7.6}
{"distance_angstrom": 2.17, "interaction_energy_kcal_per_mol": -7.1}
{"distance_angstrom": 2.37, "interaction_energy_kcal_per_mol": -6.2}
{"distance_angstrom": 2.67, "interaction_energy_kcal_per_mol": -4.7}
{"distance_angstrom": 2.97, "interaction_energy_kcal_per_mol": -3.5}
{"distance_angstrom": 3.47, "interaction_energy_kcal_per_mol": -2.2}
{"distance_angstrom": 3.97, "interaction_energy_kcal_per_mol": -1.4}
{"distance_angstrom": 4.97, "interaction_energy_kcal_per_mol": -0.6}
{"distance_angstrom": 5.97, "interaction_energy_kcal_per_mol": -0.3}
{"distance_angstrom": 7.97, "interaction_energy_kcal_per_mol": -0.1}

**CNC (dimethylamine) and C1=CCC=C1 (cyclopentadiene), C···C**

{"distance_angstrom": 3.14, "interaction_energy_kcal_per_mol": -1.7}
{"distance_angstrom": 3.34, "interaction_energy_kcal_per_mol": -3.4}
{"distance_angstrom": 3.54, "interaction_energy_kcal_per_mol": -3.8}
{"distance_angstrom": 3.74, "interaction_energy_kcal_per_mol": -3.6}
{"distance_angstrom": 3.94, "interaction_energy_kcal_per_mol": -3.1}
{"distance_angstrom": 4.24, "interaction_energy_kcal_per_mol": -2.4}
{"distance_angstrom": 4.54, "interaction_energy_kcal_per_mol": -1.7}
{"distance_angstrom": 5.04, "interaction_energy_kcal_per_mol": -1.0}
{"distance_angstrom": 5.54, "interaction_energy_kcal_per_mol": -0.5}
{"distance_angstrom": 6.54, "interaction_energy_kcal_per_mol": -0.2}
{"distance_angstrom": 7.54, "interaction_energy_kcal_per_mol": -0.1}
{"distance_angstrom": 9.54, "interaction_energy_kcal_per_mol": 0.0}

**NC(=O)C=C=O and c1ccncc1 (pyridine), H···N**

{"distance_angstrom": 1.64, "interaction_energy_kcal_per_mol": -4.7}
{"distance_angstrom": 1.84, "interaction_energy_kcal_per_mol": -8.1}
{"distance_angstrom": 2.04, "interaction_energy_kcal_per_mol": -8.8}
{"distance_angstrom": 2.24, "interaction_energy_kcal_per_mol": -8.4}
{"distance_angstrom": 2.44, "interaction_energy_kcal_per_mol": -7.5}
{"distance_angstrom": 2.74, "interaction_energy_kcal_per_mol": -6.0}
{"distance_angstrom": 3.04, "interaction_energy_kcal_per_mol": -4.7}
{"distance_angstrom": 3.54, "interaction_energy_kcal_per_mol": -3.1}
{"distance_angstrom": 4.04, "interaction_energy_kcal_per_mol": -2.1}
{"distance_angstrom": 5.04, "interaction_energy_kcal_per_mol": -1.1}
{"distance_angstrom": 6.04, "interaction_energy_kcal_per_mol": -0.6}
{"distance_angstrom": 8.04, "interaction_energy_kcal_per_mol": -0.3}

**O=CCC=S and C#N (hydrogen cyanide), O···H**

{"distance_angstrom": 1.67, "interaction_energy_kcal_per_mol": -1.8}
{"distance_angstrom": 1.87, "interaction_energy_kcal_per_mol": -4.2}
{"distance_angstrom": 2.07, "interaction_energy_kcal_per_mol": -4.7}
{"distance_angstrom": 2.27, "interaction_energy_kcal_per_mol": -4.4}
{"distance_angstrom": 2.47, "interaction_energy_kcal_per_mol": -3.9}
{"distance_angstrom": 2.77, "interaction_energy_kcal_per_mol": -3.1}
{"distance_angstrom": 3.07, "interaction_energy_kcal_per_mol": -2.4}
{"distance_angstrom": 3.57, "interaction_energy_kcal_per_mol": -1.6}
{"distance_angstrom": 4.07, "interaction_energy_kcal_per_mol": -1.1}
{"distance_angstrom": 5.07, "interaction_energy_kcal_per_mol": -0.6}
{"distance_angstrom": 6.07, "interaction_energy_kcal_per_mol": -0.3}
{"distance_angstrom": 8.07, "interaction_energy_kcal_per_mol": -0.1}